Distorted molecules, calculated positions (Å), displacements from the relaxed shape (Å), forces (eV/Å, ±0.009) and work on the way back, half of force times distance (eV). Atoms in the order of the SMILES, hydrogens last

C=C(CO/C=C/C(C)=O)CC(=O)O:

25
positions, displacements, forces, work
C 2.088 -2.142 -1.493 -0.028 0.005 0.021 1.359 -1.147 -0.756 0.030
C 1.400 -1.020 -1.398 -0.010 0.001 0.037 0.770 0.443 -1.768 0.036
C 0.640 -0.716 -0.233 0.051 -0.006 -0.009 -3.932 1.261 1.070 0.109
O 0.951 0.603 0.263 -0.024 0.016 0.020 1.177 -0.769 -1.463 0.035
C 0.269 1.061 1.286 -0.025 -0.007 -0.003 1.767 3.180 0.649 0.034
C -0.707 0.454 1.937 -0.003 -0.024 -0.029 -0.588 2.157 1.910 0.053
C -1.326 1.257 3.123 -0.004 0.050 0.032 -0.782 -5.911 -3.053 0.195
C -2.450 0.451 3.727 0.002 -0.044 -0.065 -1.036 2.252 0.037 0.052
O -0.938 2.291 3.471 0.016 -0.023 0.031 1.158 3.902 1.537 0.012
C 1.359 -0.036 -2.532 -0.037 -0.023 0.012 0.753 -0.976 -0.214 0.004
C 0.053 0.170 -3.188 0.010 0.008 -0.007 -2.982 -3.375 2.521 0.037
O -1.000 -0.438 -2.847 -0.035 -0.012 0.040 2.669 1.853 -1.244 0.083
O 0.099 1.053 -4.130 0.013 -0.034 0.030 2.949 0.881 -0.084 -0.003
H 2.140 -2.807 -0.621 0.002 0.046 0.074 0.067 0.132 -0.581 0.018
H 2.674 -2.406 -2.430 -0.010 -0.012 -0.030 -0.924 0.266 1.407 0.018
H -0.494 -0.680 -0.544 -0.021 0.011 -0.066 1.882 -0.194 0.619 0.041
H 0.745 -1.446 0.548 -0.016 0.000 -0.014 0.180 -0.298 0.449 0.005
H 0.732 2.158 1.573 0.097 0.105 -0.003 -1.666 -2.936 -0.453 0.234
H -1.079 -0.496 1.681 0.001 0.007 -0.036 -0.409 -0.875 -0.173 0.000
H -3.229 0.167 3.015 0.006 -0.081 -0.061 0.195 0.261 0.047 0.011
H -2.831 1.005 4.564 0.020 -0.122 -0.015 -0.809 0.727 0.086 0.053
H -2.146 -0.390 4.229 -0.056 0.052 0.014 1.366 -2.424 0.553 0.097
H 2.110 -0.335 -3.266 0.010 -0.045 0.063 -0.209 -0.012 -0.227 0.008
H 1.670 0.929 -2.234 -0.038 -0.038 -0.058 0.446 1.143 0.659 0.049
H -0.749 1.110 -4.447 0.058 -0.033 0.075 -3.402 0.458 -1.529 0.164

Sum of the work: 1.376 eV. Energy above the relaxed shape: 1.410 eV

C#C[C@@H](O)/C=C\C(=O)CCO:

21
positions, displacements, forces, work
C 3.004 -3.170 -1.863 0.000 0.000 0.000 -0.019 0.026 0.019 0.000
C 2.383 -2.385 -1.194 0.000 0.000 0.000 0.200 0.183 0.455 0.000
C 1.597 -1.417 -0.426 0.000 0.000 0.000 -0.306 0.610 1.004 0.000
O 2.247 -1.005 0.802 -0.078 0.053 0.068 6.388 -4.628 -6.023 0.577
C 1.286 -0.201 -1.276 0.000 0.000 0.000 0.004 -0.009 -0.008 0.000
C 0.350 0.715 -0.988 0.000 0.000 0.000 0.029 -0.064 0.014 0.000
C -0.525 0.670 0.201 0.000 0.000 0.000 -0.007 -0.026 0.095 0.000
O -0.248 0.008 1.194 0.000 0.000 0.000 -0.126 0.062 -0.076 0.000
C -1.784 1.497 0.143 0.000 0.000 0.000 0.000 0.004 -0.028 0.000
C -2.664 1.321 1.365 0.000 0.000 0.000 -0.019 0.022 0.010 0.000
O -2.037 1.791 2.541 0.000 0.000 0.000 -0.008 0.002 0.006 0.000
H 3.559 -3.870 -2.435 0.000 0.000 0.000 -0.007 -0.007 -0.020 0.000
H 0.655 -1.892 -0.139 0.000 0.000 0.000 -0.016 -0.028 -0.126 0.000
H 1.676 -0.616 1.295 0.000 0.000 0.000 -6.138 3.854 4.716 0.000
H 1.874 -0.076 -2.175 0.000 0.000 0.000 -0.001 -0.004 -0.012 0.000
H 0.187 1.538 -1.671 0.000 0.000 0.000 0.003 0.013 -0.020 0.000
H -2.324 1.236 -0.772 0.000 0.000 0.000 0.001 0.004 -0.001 0.000
H -1.487 2.545 0.039 0.000 0.000 0.000 -0.004 0.003 -0.001 0.000
H -3.575 1.904 1.246 0.000 0.000 0.000 0.015 -0.014 0.003 0.000
H -2.947 0.270 1.467 0.000 0.000 0.000 0.001 0.000 -0.002 0.000
H -1.306 1.192 2.713 0.000 0.000 0.000 0.007 -0.002 -0.005 0.000

Sum of the work: 0.577 eV. Energy above the relaxed shape: 0.509 eV

C=C(OC)[C@@H]1CO1:

15
positions, displacements, forces, work
C -1.255 -0.424 0.649 -0.073 0.030 -0.062 3.361 3.112 4.402 0.212
C -0.176 0.152 0.013 0.056 -0.006 0.012 -3.210 -1.129 0.534 0.083
O -0.032 0.076 -1.303 0.000 -0.005 0.035 1.188 -1.374 -1.989 0.031
C -0.885 -0.867 -2.043 0.050 -0.125 0.006 1.373 5.738 -2.115 0.331
C 0.863 1.024 0.569 0.068 -0.023 -0.031 -2.392 0.409 -1.316 0.066
C 1.811 0.500 1.434 -0.023 -0.006 -0.047 4.692 -1.500 0.716 0.066
O 0.801 1.240 1.944 0.074 -0.003 -0.060 -1.610 1.303 1.980 0.121
H -1.906 -1.108 0.277 0.006 0.002 0.008 -1.590 -1.559 -1.340 0.012
H -1.344 -0.214 1.832 -0.129 0.057 0.059 0.316 -0.531 -3.009 0.124
H -0.605 -0.718 -3.119 0.034 -0.027 -0.028 0.219 -0.586 1.130 0.004
H -0.885 -1.814 -1.729 -0.007 -0.040 -0.030 0.190 -3.489 1.420 -0.048
H -1.787 -0.337 -1.977 0.172 0.043 -0.040 -2.046 -0.244 0.180 0.185
H 1.106 1.904 0.052 0.084 -0.031 0.030 0.141 0.854 -1.081 0.024
H 2.828 0.954 1.423 0.037 -0.053 -0.130 -0.746 -0.384 0.256 0.020
H 1.772 -0.546 1.638 -0.044 0.008 -0.065 0.114 -0.621 0.228 0.012

Sum of the work: 1.244 eV. Energy above the relaxed shape: 1.249 eV

C=CC(=O)OCC(F)F:

15
positions, displacements, forces, work
C -2.711 0.224 -1.639 -0.068 0.046 -0.027 5.525 -3.259 2.603 0.298
C -1.860 0.636 -0.636 0.000 0.000 0.000 -1.708 0.025 -1.457 0.000
C -0.707 -0.166 -0.175 0.000 0.000 0.000 -0.173 -0.040 -0.189 0.000
O -0.383 -1.249 -0.593 0.000 0.000 0.000 -0.003 -0.045 -0.032 0.000
O -0.037 0.484 0.802 0.000 0.000 0.000 -0.067 0.024 -0.028 0.000
C 1.075 -0.222 1.345 0.000 0.000 0.000 0.021 0.010 0.001 0.000
C 2.283 -0.107 0.447 0.000 0.000 0.000 -0.039 0.005 -0.020 0.000
F 3.305 -0.775 1.039 0.000 0.000 0.000 0.013 -0.009 0.006 0.000
F 2.653 1.192 0.336 0.000 0.000 0.000 0.006 0.000 0.001 0.000
H -2.437 -0.780 -2.067 0.000 0.000 0.000 -0.656 1.185 0.224 0.000
H -3.489 0.748 -1.963 0.000 0.000 0.000 -3.025 2.093 -1.222 0.000
H -2.022 1.587 -0.152 0.000 0.000 0.000 0.108 0.026 0.110 0.000
H 1.300 0.254 2.296 0.000 0.000 0.000 -0.005 -0.001 -0.008 0.000
H 0.834 -1.272 1.485 0.000 0.000 0.000 -0.004 -0.016 0.000 0.000
H 2.129 -0.509 -0.552 0.000 0.000 0.000 0.007 0.002 0.011 0.000

Sum of the work: 0.298 eV. Energy above the relaxed shape: 0.286 eV

O=C(/C=C\[C@@H](O)CCl)c1ccccc1:

25
positions, displacements, forces, work
O -1.421 -0.557 0.652 0.000 0.000 0.000 -0.075 0.066 0.063 0.000
C -0.232 -0.454 0.375 0.000 0.000 0.000 -0.185 -0.197 -0.018 0.000
C 0.612 0.595 0.990 0.000 0.000 0.000 -0.027 0.062 0.022 0.000
C 0.131 1.775 1.405 0.000 0.000 0.000 0.018 -0.027 -0.012 0.000
C -1.311 2.206 1.304 0.000 0.000 0.000 -0.021 0.002 -0.015 0.000
O -2.101 1.584 2.299 0.000 0.000 0.000 -0.005 0.006 0.002 0.000
C -1.469 3.692 1.543 0.000 0.000 0.000 0.012 0.014 0.010 0.000
Cl -0.559 4.617 0.320 0.000 0.000 0.000 -0.008 -0.003 0.008 0.000
C 0.396 -1.401 -0.587 0.000 0.000 0.000 1.911 1.518 -0.115 0.000
C 1.708 -1.042 -1.133 0.065 0.108 0.030 -5.640 -9.421 -2.683 0.732
C 2.180 -2.047 -2.079 0.000 0.000 0.000 0.201 2.080 1.224 0.000
C 1.480 -3.200 -2.415 0.000 0.000 0.000 -0.078 0.377 0.296 0.000
C 0.236 -3.454 -1.843 0.000 0.000 0.000 -0.026 -0.041 -0.011 0.000
C -0.307 -2.556 -0.938 0.000 0.000 0.000 0.417 0.175 -0.131 0.000
H 1.665 0.381 1.108 0.000 0.000 0.000 0.013 0.002 0.013 0.000
H 0.821 2.477 1.860 0.000 0.000 0.000 0.004 0.000 0.004 0.000
H -1.692 1.967 0.307 0.000 0.000 0.000 0.009 -0.003 0.013 0.000
H -2.126 0.652 2.042 0.000 0.000 0.000 0.005 -0.007 -0.010 0.000
H -1.083 3.968 2.521 0.000 0.000 0.000 -0.007 -0.001 -0.013 0.000
H -2.512 3.977 1.467 0.000 0.000 0.000 0.007 -0.002 0.002 0.000
H 2.186 -0.249 -0.916 0.000 0.000 0.000 3.308 5.465 1.482 0.000
H 3.141 -1.845 -2.530 0.000 0.000 0.000 0.089 -0.174 -0.169 0.000
H 1.902 -3.898 -3.124 0.000 0.000 0.000 0.044 0.050 0.011 0.000
H -0.308 -4.350 -2.107 0.000 0.000 0.000 0.001 -0.001 -0.001 0.000
H -1.275 -2.729 -0.489 0.000 0.000 0.000 0.031 0.063 0.025 0.000

Sum of the work: 0.732 eV. Energy above the relaxed shape: 0.688 eV